**Effects of one substituent, calculated (isolated molecules, 298.15 K, ±0.6 kcal/mol)**

**Bond dissociation enthalpy**

substituent	molecule	product	bond dissociation enthalpy (kcal/mol)
phenyl	NCC(NC(=O)c1ccccc1)c1ccccc1	NCC(NC(=O)c1[c]cccc1)c1ccccc1 + [H]	111.3
H	NCCNC(=O)c1ccccc1	NCCNC(=O)c1[c]cccc1 + [H]	111.1
hydroxymethyl	NCC(CO)NC(=O)c1ccccc1	NCC(CO)NC(=O)c1[c]cccc1 + [H]	110.9
carbamoyl	NCC(NC(=O)c1ccccc1)C(N)=O	NCC(NC(=O)c1[c]cccc1)C(N)=O + [H]	111.4
cyclopropyl	NCC(NC(=O)c1ccccc1)C1CC1	NCC(NC(=O)c1[c]cccc1)C1CC1 + [H]	110.9
methylsulfonyl	CS(=O)(=O)C(CN)NC(=O)c1ccccc1	CS(=O)(=O)C(CN)NC(=O)c1[c]cccc1 + [H]	114.6
amino	NCC(N)NC(=O)c1ccccc1	NCC(N)NC(=O)c1[c]cccc1 + [H]	111.3
ethynyl	C#CC(CN)NC(=O)c1ccccc1	C#CC(CN)NC(=O)c1[c]cccc1 + [H]	111.3

substituent	molecule	product	bond dissociation enthalpy (kcal/mol)
H	COC(C)(OC)C1CC1	[CH2]C(OC)(OC)C1CC1 + [H]	103.1
hydroxy	COC(CO)(OC)C1CC1	COC([CH]O)(OC)C1CC1 + [H]	93.9
cyanomethyl	COC(CCC#N)(OC)C1CC1	COC([CH]CC#N)(OC)C1CC1 + [H]	100.8
chloro	COC(CCl)(OC)C1CC1	COC([CH]Cl)(OC)C1CC1 + [H]	98.0
4-fluorophenyl	COC(Cc1ccc(F)cc1)(OC)C1CC1	COC([CH]c1ccc(F)cc1)(OC)C1CC1 + [H]	90.8
vinyl	C=CCC(OC)(OC)C1CC1	C=C[CH]C(OC)(OC)C1CC1 + [H]	85.7

**Proton affinity**

substituent	molecule	product	proton affinity (kcal/mol)
H	CNC(=O)Cc1ccc(OC)cc1	CNC(=[OH+])Cc1ccc(OC)cc1	220.8
acetyl	COc1ccc(CC(=O)NCC(C)=O)cc1	COc1ccc(CC(=[OH+])NCC(C)=O)cc1	220.9
cyclopropyl	COc1ccc(CC(=O)NCC2CC2)cc1	COc1ccc(CC(=[OH+])NCC2CC2)cc1	223.6
dihydroxyboryl	COc1ccc(CC(=O)NCB(O)O)cc1	COc1ccc(CC(=[OH+])NCB(O)O)cc1	221.9
acetamido	COc1ccc(CC(=O)NCNC(C)=O)cc1	COc1ccc(CC(=[OH+])NCNC(C)=O)cc1	229.2
oxiranyl	COc1ccc(CC(=O)NCC2CO2)cc1	COc1ccc(CC(=[OH+])NCC2CO2)cc1	225.3